# Conformers (calculated, gas phase, atoms numbered as in the SMILES, hydrogens last, from a machine-learned potential, ±0.4 kJ/mol)

## C=C[C@@H](OC/C=C/C1CCC1)C(=O)OC

{"conformer": "1", "shape": "C1-C2-C3-O4 -2°; C2-C3-O4-C5 -153°; C3-O4-C5-C6 -61°; O4-C5-C6-C7 116°; C6-C7-C8-C9 14°", "energy_above_the_lowest_kj_per_mol": 0.00}
{"conformer": "2", "shape": "C1-C2-C3-O4 134°; C2-C3-O4-C5 -164°; C3-O4-C5-C6 -71°; O4-C5-C6-C7 114°; C6-C7-C8-C9 126°", "energy_above_the_lowest_kj_per_mol": 3.09}
{"conformer": "3", "shape": "C1-C2-C3-O4 0°; C2-C3-O4-C5 -158°; C3-O4-C5-C6 -67°; O4-C5-C6-C7 111°; C6-C7-C8-C9 -11°", "energy_above_the_lowest_kj_per_mol": 3.45}
{"conformer": "4", "shape": "C1-C2-C3-O4 -1°; C2-C3-O4-C5 -167°; C3-O4-C5-C6 176°; O4-C5-C6-C7 124°; C6-C7-C8-C9 -126°", "energy_above_the_lowest_kj_per_mol": 6.45}

## C=C[C@@H](OC/C=C\C1CCC1)C(=O)OC

{"conformer": "1", "shape": "C1-C2-C3-O4 1°; C2-C3-O4-C5 -168°; C3-O4-C5-C6 68°; O4-C5-C6-C7 -106°; C6-C7-C8-C9 -134°", "energy_above_the_lowest_kj_per_mol": 0.00}
{"conformer": "2", "shape": "C1-C2-C3-O4 -2°; C2-C3-O4-C5 -167°; C3-O4-C5-C6 179°; O4-C5-C6-C7 84°; C6-C7-C8-C9 -128°", "energy_above_the_lowest_kj_per_mol": 2.85}
{"conformer": "3", "shape": "C1-C2-C3-O4 133°; C2-C3-O4-C5 -172°; C3-O4-C5-C6 -178°; O4-C5-C6-C7 78°; C6-C7-C8-C9 -122°", "energy_above_the_lowest_kj_per_mol": 5.94}
{"conformer": "4", "shape": "C1-C2-C3-O4 125°; C2-C3-O4-C5 -65°; C3-O4-C5-C6 -60°; O4-C5-C6-C7 -51°; C6-C7-C8-C9 -141°", "energy_above_the_lowest_kj_per_mol": 10.31}
{"conformer": "5", "shape": "C1-C2-C3-O4 135°; C2-C3-O4-C5 -173°; C3-O4-C5-C6 -177°; O4-C5-C6-C7 -117°; C6-C7-C8-C9 176°", "energy_above_the_lowest_kj_per_mol": 13.66}

## C=C[C@@H](OC/C=C/C1CCC1)C(C)(C)C

{"conformer": "1", "shape": "C1-C2-C3-O4 122°; C2-C3-O4-C5 -74°; C3-O4-C5-C6 -71°; O4-C5-C6-C7 120°; C6-C7-C8-C9 127°", "energy_above_the_lowest_kj_per_mol": 0.00}
{"conformer": "2", "shape": "C1-C2-C3-O4 123°; C2-C3-O4-C5 -68°; C3-O4-C5-C6 -66°; O4-C5-C6-C7 122°; C6-C7-C8-C9 10°", "energy_above_the_lowest_kj_per_mol": 1.23}
{"conformer": "3", "shape": "C1-C2-C3-O4 124°; C2-C3-O4-C5 -74°; C3-O4-C5-C6 176°; O4-C5-C6-C7 -2°; C6-C7-C8-C9 -129°", "energy_above_the_lowest_kj_per_mol": 3.28}
{"conformer": "4", "shape": "C1-C2-C3-O4 -13°; C2-C3-O4-C5 -81°; C3-O4-C5-C6 167°; O4-C5-C6-C7 -5°; C6-C7-C8-C9 -130°", "energy_above_the_lowest_kj_per_mol": 3.64}
{"conformer": "5", "shape": "C1-C2-C3-O4 -12°; C2-C3-O4-C5 -83°; C3-O4-C5-C6 -75°; O4-C5-C6-C7 116°; C6-C7-C8-C9 129°", "energy_above_the_lowest_kj_per_mol": 6.22}

## C=C[C@@H](OC/C=C/C1CCC1)C(C)=O

{"conformer": "1", "shape": "C1-C2-C3-O4 -2°; C2-C3-O4-C5 -151°; C3-O4-C5-C6 -71°; O4-C5-C6-C7 102°; C6-C7-C8-C9 121°", "energy_above_the_lowest_kj_per_mol": 0.00}
{"conformer": "2", "shape": "C1-C2-C3-O4 -3°; C2-C3-O4-C5 -159°; C3-O4-C5-C6 -72°; O4-C5-C6-C7 106°; C6-C7-C8-C9 122°", "energy_above_the_lowest_kj_per_mol": 0.54}
{"conformer": "3", "shape": "C1-C2-C3-O4 -9°; C2-C3-O4-C5 -83°; C3-O4-C5-C6 -73°; O4-C5-C6-C7 119°; C6-C7-C8-C9 -128°", "energy_above_the_lowest_kj_per_mol": 0.68}
{"conformer": "4", "shape": "C1-C2-C3-O4 133°; C2-C3-O4-C5 -158°; C3-O4-C5-C6 -62°; O4-C5-C6-C7 118°; C6-C7-C8-C9 127°", "energy_above_the_lowest_kj_per_mol": 7.43}